Relaxed molecules, calculated positions (nm). Atoms in the order of the SMILES, hydrogens last

O=C[C@@H](O)[C@H](O)Br

Double bond: O1=C2

Angles: O1–C2–C3 121°, C2–C3–O4 110°, C2–C3–C5 109°, O4–C3–C5 109°, C3–C5–O6 111°, C3–C5–Br7 109°, O6–C5–Br7 112°

C3 [C@@H]: H9, O4, C5 clockwise seen from C2
C5 [C@H]: H11, O6, Br7 anticlockwise seen from C3

atom  x (nm)   y (nm)   z (nm)
O1    -0.0281  0.0178   -0.2342
C2    -0.0500  -0.0478  -0.1355
C3    0.0419   -0.0413  -0.0151
O4    0.1400   0.0561   -0.0355
C5    -0.0396  -0.0051  0.1086
O6    -0.0827  0.1249   0.1036
Br7   0.0705   -0.0399  0.2689
H8    -0.1362  -0.1159  -0.1291
H9    0.0859   -0.1407  -0.0011
H10   0.1308   0.0843   -0.1275
H11   -0.1257  -0.0700  0.1213
H12   -0.0069  0.1778   0.0756

Clc1ccnc(-c2ccco2)n1

Aromatic bonds: C2:C3, C2:N12, C3:C4, C4:N5, N5:C6, C6:N12, C7:C8, C7:O11, C8:C9, C9:C10, C10:O11

Angles: Cl1–C2–C3 119°, Cl1–C2–N12 117°, C3–C2–N12 124°, C2–C3–C4 115°, C3–C4–N5 123°, C4–N5–C6 116°, N5–C6–C7 119°, N5–C6–N12 126°, C7–C6–N12 115°, C6–C7–C8 131°, C6–C7–O11 118°, C8–C7–O11 111°, C7–C8–C9 106°, C8–C9–C10 106°, C9–C10–O11 111°, C7–O11–C10 106°, C2–N12–C6 116°

atom  x (nm)   y (nm)   z (nm)
Cl1   -0.3789  -0.1424  0.0477
C2    -0.2080  -0.1485  0.0246
C3    -0.1453  -0.2721  0.0135
C4    -0.0082  -0.2674  -0.0049
N5    0.0605   -0.1532  -0.0117
C6    -0.0112  -0.0415  0.0005
C7    0.0576   0.0864   -0.0058
C8    0.0106   0.2140   0.0027
C9    0.1244   0.2988   -0.0102
C10   0.2309   0.2159   -0.0254
O11   0.1923   0.0862   -0.0230
N12   -0.1444  -0.0338  0.0186
H13   -0.2003  -0.3647  0.0190
H14   0.0493   -0.3585  -0.0148
H15   -0.0924  0.2417   0.0164
H16   0.1269   0.4062   -0.0085
H17   0.3362   0.2330   -0.0385